## Conformers (calculated, isolated molecules, atoms numbered as in the SMILES, hydrogens last, from a machine-learned potential, ±0.4 kJ/mol)

### O=C1CC[C@H](CO)C[C@H]1F

conformer	shape	energy above the lowest (kJ/mol)
1	C4-C5-C6-O7 -63°; C5-C6-O7-H18 -180°	0.00
2	C4-C5-C6-O7 177°; C5-C6-O7-H18 -179°	1.19
3	C4-C5-C6-O7 178°; C5-C6-O7-H18 -66°	1.42
4	C4-C5-C6-O7 -65°; C5-C6-O7-H18 78°	2.05
5	C4-C5-C6-O7 -60°; C5-C6-O7-H18 -180°	17.51

### C=C(C)C(=C)C

conformer	shape	energy above the lowest (kJ/mol)
1	C1-C2-C4-C5 180°	0.00
2	C1-C2-C4-C5 -44°	11.20

### Cc1nsc(C(=O)Nc2cc(S(N)(=O)=O)ccc2O)n1

conformer	shape	energy above the lowest (kJ/mol)
1	S4-C5-C6-O7 2°; C5-C6-N8-C9 -174°; C6-N8-C9-C10 146°; C10-C11-S12-N13 -97°; C11-S12-N13-H26 -119°; hydrogen bond O19-H···O7 1.67 Å	0.00
2	S4-C5-C6-O7 0°; C5-C6-N8-C9 -173°; C6-N8-C9-C10 144°; C10-C11-S12-N13 -107°; C11-S12-N13-H26 104°; hydrogen bond O19-H···O7 1.68 Å	0.10
3	S4-C5-C6-O7 -1°; C5-C6-N8-C9 173°; C6-N8-C9-C10 -147°; C10-C11-S12-N13 -100°; C11-S12-N13-H26 113°; hydrogen bond O19-H···O7 1.67 Å	0.64
4	S4-C5-C6-O7 -2°; C5-C6-N8-C9 173°; C6-N8-C9-C10 -147°; C10-C11-S12-N13 -106°; C11-S12-N13-H26 108°; hydrogen bond O19-H···O7 1.67 Å	0.69

### C[Si](C)(C)C(=O)OB(O)[C@H]1N[C@H](CO)CCS1

conformer	shape	energy above the lowest (kJ/mol)
1	C1-Si2-C5-O6 -87°; Si2-C5-O7-B8 175°; C5-O7-B8-O9 4°; O7-B8-O9-H27 2°; O7-B8-C10-N11 25°; B8 on C10 axial; C13 on C12 equatorial; hydrogen bond O9-H···O6 1.88 Å	0.00
2	C1-Si2-C5-O6 -26°; Si2-C5-O7-B8 156°; C5-O7-B8-O9 145°; O7-B8-O9-H27 180°; O7-B8-C10-N11 -165°; B8 on C10 equatorial; C13 on C12 axial; hydrogen bond O9-H···N11 2.18 Å	4.13
3	C1-Si2-C5-O6 33°; Si2-C5-O7-B8 146°; C5-O7-B8-O9 151°; O7-B8-O9-H27 -180°; O7-B8-C10-N11 -166°; B8 on C10 equatorial; C13 on C12 axial; hydrogen bond O9-H···N11 2.22 Å	5.82
4	C1-Si2-C5-O6 -121°; Si2-C5-O7-B8 -145°; C5-O7-B8-O9 -151°; O7-B8-O9-H27 -176°; O7-B8-C10-N11 32°; B8 on C10 equatorial; C13 on C12 axial	9.72
5	C1-Si2-C5-O6 -48°; Si2-C5-O7-B8 59°; C5-O7-B8-O9 7°; O7-B8-O9-H27 -175°; O7-B8-C10-N11 -9°; B8 on C10 equatorial; C13 on C12 axial	16.45

### CS(=O)(=O)[C@H]1CCC[C@H](S(C)(=O)=O)O1

conformer	shape	energy above the lowest (kJ/mol)
1	C1-S2-C5-C6 -177°; C8-C9-S10-C11 -68°; S2 on C5 axial; S10 on C9 equatorial	0.00
2	C1-S2-C5-C6 173°; C8-C9-S10-C11 -177°; S2 on C5 axial; S10 on C9 equatorial	0.23
3	C1-S2-C5-C6 180°; C8-C9-S10-C11 69°; S2 on C5 axial; S10 on C9 equatorial	9.28
4	C1-S2-C5-C6 179°; C8-C9-S10-C11 173°	9.52
5	C1-S2-C5-C6 78°; C8-C9-S10-C11 -179°; S2 on C5 axial; S10 on C9 equatorial	11.96

### CS(=O)(=O)[C@H]1CCC[C@@H](S(C)(=O)=O)O1

conformer	shape	energy above the lowest (kJ/mol)
1	C1-S2-C5-C6 -177°; C8-C9-S10-C11 67°; S2 on C5 equatorial; S10 on C9 equatorial	0.00
2	C1-S2-C5-C6 -173°; C8-C9-S10-C11 173°; S2 on C5 equatorial; S10 on C9 equatorial	5.64
3	C1-S2-C5-C6 -74°; C8-C9-S10-C11 74°; S2 on C5 equatorial; S10 on C9 equatorial	13.56
4	C1-S2-C5-C6 69°; C8-C9-S10-C11 169°; S2 on C5 equatorial; S10 on C9 equatorial	16.88
5	C1-S2-C5-C6 -69°; C8-C9-S10-C11 177°	19.66